Bonds broken and formed (calculated, gas phase, 298.15 K, bond dissociation enthalpies in kJ/mol, ±1.8 kJ/mol)

CC(=O)C(F)Cl + Br -> O=C(CBr)C(F)Cl + [H][H]
Broken: C-H in CC(=O)C(F)Cl 402, Br-H in Br 365
Formed: C-Br in O=C(CBr)C(F)Cl 250, H-H in [H][H] 435
ΔH = 767 - 685 = 82 kJ/mol

Clc1cnoc1 + N -> Nc1nocc1Cl + [H][H]
Broken: C-H in Clc1cnoc1 496, N-H in N 449
Formed: C-N in Nc1nocc1Cl 472, H-H in [H][H] 435
ΔH = 945 - 907 = 38 kJ/mol